Conformers of COC(=O)CC(=O)C(=O)Cc1ccc(N)cc1 (computed, isolated molecules, atoms numbered as in the SMILES, hydrogens last, from a machine-learned potential, ±0.4 kJ/mol)

conformer: shape | ΔE (kJ/mol)
1: C1-O2-C3-O4 0°; O2-C3-C5-C6 -155°; C3-C5-C6-O7 -126°; C5-C6-C8-O9 14°; C6-C8-C10-C11 78° | 0.0
2: C1-O2-C3-O4 1°; O2-C3-C5-C6 159°; C3-C5-C6-O7 116°; C5-C6-C8-O9 -3°; C6-C8-C10-C11 82° | 0.2
3: C1-O2-C3-O4 -2°; O2-C3-C5-C6 -28°; C3-C5-C6-O7 117°; C5-C6-C8-O9 8°; C6-C8-C10-C11 79° | 1.7
4: C1-O2-C3-O4 3°; O2-C3-C5-C6 82°; C3-C5-C6-O7 2°; C5-C6-C8-O9 16°; C6-C8-C10-C11 77° | 2.3
5: C1-O2-C3-O4 0°; O2-C3-C5-C6 173°; C3-C5-C6-O7 122°; C5-C6-C8-O9 -30°; C6-C8-C10-C11 -179° | 2.5